## Bonds broken and formed, computed (isolated molecules, 298.15 K, bond dissociation enthalpies in kJ/mol, ±2 kJ/mol)

C=CCCCCCC=O + chlorine, ClCl → O=CCCCCl + C=CCCCl; broken C-C in C=CCCCCCC=O 373.2, Cl-Cl in chlorine, ClCl 242.0; formed C-Cl in O=CCCCCl 358.6, C-Cl in C=CCCCl 355.4; ΔH 615.2 - 714.0 = -98.8 kJ/mol